Isomers (computed, gas phase, 298.15 K)

C6H8O5S2 (±0.02 eV):

| isomer | enthalpy above the lowest of these (eV) |
| --- | --- |
| CS(=O)(=O)c1cocc1S(C)(=O)=O | 0.000 |
| CS(=O)(=O)c1ccc(S(C)(=O)=O)o1 | 0.335 |

C11H20O2 (±0.01 eV):

| isomer | enthalpy above the lowest of these (eV) |
| --- | --- |
| O[C@@H](C1CCCC1)[C@@H]1CCCOC1 | 0.000 |
| O[C@@H](C1CCCC1)[C@H]1CCCOC1 | 0.012 |

C4H6BrNO (±0.014 eV):

| isomer | enthalpy above the lowest of these (eV) |
| --- | --- |
| C#CC[C@@](N)(O)Br | 1.293 |
| N#CCC[C@@H](O)Br | 0.000 |

C10H12O3 (±0.01 eV):

| isomer | enthalpy above the lowest of these (eV) |
| --- | --- |
| COc1ccc(C/C(O)=C/O)cc1 | 0.000 |
| COc1ccc(C/C(O)=C\O)cc1 | 0.197 |